Computed dissociation curves (isolated molecules, molecules kept rigid in the shapes that they have in contact, zero with the same shapes far apart, ±0.1 kcal/mol)

**[Br-] and F, Br···H**

distance (Å)	interaction energy (kcal/mol)
1.72	-12.9
1.92	-19.5
2.12	-20.9
2.32	-20.1
2.52	-18.4
2.82	-15.5
3.12	-12.8
3.62	-9.5
4.12	-7.2
5.12	-4.5
6.12	-3.1
8.12	-1.8

**CC(=C=O)CF and O=c1cc[nH]c(=O)[nH]1, C···O**

distance (Å)	interaction energy (kcal/mol)
2.61	-7.2
2.81	-9.1
3.01	-9.6
3.21	-9.3
3.41	-8.5
3.71	-7.0
4.01	-5.5
4.51	-3.6
5.01	-2.4
6.01	-1.1
7.01	-0.6
9.01	-0.2

**SC/C=C/Br and Clc1ccccc1, Br···C**

distance (Å)	interaction energy (kcal/mol)
3.55	-4.0
3.75	-5.5
3.95	-5.8
4.15	-5.6
4.35	-5.2
4.65	-4.3
4.95	-3.5
5.45	-2.4
5.95	-1.6
6.95	-0.7
7.95	-0.3
9.95	-0.1

**O=CC=O and CC#N, C···N**

distance (Å)	interaction energy (kcal/mol)
2.63	-2.3
2.83	-4.5
3.03	-5.0
3.23	-4.7
3.43	-4.2
3.73	-3.3
4.03	-2.5
4.53	-1.6
5.03	-1.1
6.03	-0.5
7.03	-0.3
9.03	-0.1

**CNC(=O)C[SiH3] and OC=O, O···H**

distance (Å)	interaction energy (kcal/mol)
1.32	-3.1
1.52	-10.6
1.72	-12.1
1.92	-11.3
2.12	-9.8
2.42	-7.4
2.72	-5.5
3.22	-3.4
3.72	-2.2
4.72	-1.0
5.72	-0.6
7.72	-0.2

**C=C=CCC and O=c1cc[nH]c(=O)[nH]1, C···H**

distance (Å)	interaction energy (kcal/mol)
1.95	-2.8
2.15	-5.4
2.35	-6.0
2.55	-5.6
2.75	-4.9
3.05	-3.8
3.35	-2.9
3.85	-1.7
4.35	-1.1
5.35	-0.5
6.35	-0.2
8.35	-0.1